## Electron affinities of radicals, calculated (isolated molecules, 298.15 K, machine-learned potential, ±0.02 eV)

radical: anion | electron affinity (eV)
CC(C)C1=NC(O)=C[N]1: CC(C)c1nc(O)c[n-]1 | 2.171